Conformers, computed (gas phase, atoms numbered as in the SMILES, hydrogens last, ±0.004 eV)

Cc1nncn1C(F)(F)/N=C\[C@@H]1CCCNC[C@H](C=O)C1:

conformer,shape,energy above the lowest (eV)
1,C5-N6-C7-F8 160°; N6-C7-N10-C11 65°; N10-C11-C12-C13 -117°; C17-C18-C19-O20 -3°,0.000
2,C5-N6-C7-F8 3°; N6-C7-N10-C11 64°; N10-C11-C12-C13 -103°; C17-C18-C19-O20 -2°,0.027
3,C5-N6-C7-F8 159°; N6-C7-N10-C11 65°; N10-C11-C12-C13 -117°; C17-C18-C19-O20 103°,0.059
4,C5-N6-C7-F8 -101°; N6-C7-N10-C11 -174°; N10-C11-C12-C13 -125°; C17-C18-C19-O20 0°,0.101
5,C5-N6-C7-F8 105°; N6-C7-N10-C11 63°; N10-C11-C12-C13 -113°; C17-C18-C19-O20 98°,0.156

Cc1nncnc1/C(=N\[C@@H]1CCSC1)[N+](=O)[O-]:

conformer,shape,energy above the lowest (eV)
1,N6-C7-C8-N9 59°; C8-N9-C10-C11 -106°; C7-C8-N15-O16 -163°,0.000
2,N6-C7-C8-N9 -57°; C8-N9-C10-C11 -140°; C7-C8-N15-O16 -21°,0.003
3,N6-C7-C8-N9 69°; C8-N9-C10-C11 -114°; C7-C8-N15-O16 -178°,0.023
4,N6-C7-C8-N9 63°; C8-N9-C10-C11 -168°; C7-C8-N15-O16 14°,0.033

Cc1nncnc1C(C)C:

conformer,shape,energy above the lowest (eV)
1,N6-C7-C8-C9 45°,0.000
2,N6-C7-C8-C9 -130°,0.107

Cc1nnn(B(O)O)c1O:

conformer,shape,energy above the lowest (eV)
1,N4-N5-B6-O7 0°; N5-B6-O7-H14 0°; N5-B6-O8-H15 -180°; N5-C9-O10-H16 1°; hydrogen bond O10-H···O8 2.02 Å,0.000
2,N4-N5-B6-O7 180°; N5-B6-O7-H14 -180°; N5-B6-O8-H15 0°; N5-C9-O10-H16 -180°; hydrogen bond O8-H···N4 2.20 Å,0.174

Cc1nnn([C@@H](CCl)[C@H]2CCSC2)n1:

conformer,shape,energy above the lowest (eV)
1,N4-N5-C6-C7 125°; N5-C6-C7-Cl8 -61°; N5-C6-C9-C10 56°,0.000
2,N4-N5-C6-C7 -54°; N5-C6-C7-Cl8 -64°; N5-C6-C9-C10 46°,0.015
3,N4-N5-C6-C7 128°; N5-C6-C7-Cl8 -174°; N5-C6-C9-C10 -68°,0.046
4,N4-N5-C6-C7 -47°; N5-C6-C7-Cl8 -174°; N5-C6-C9-C10 -66°,0.059
5,N4-N5-C6-C7 120°; N5-C6-C7-Cl8 -157°; N5-C6-C9-C10 56°,0.068

Cc1nnn(/C=N\O)c1N:

conformer,shape,energy above the lowest (eV)
1,N4-N5-C6-N7 146°; C6-N7-O8-H15 -175°; N5-C9-N10-H16 44°; hydrogen bond N10-H···O8 1.96 Å,0.000
2,N4-N5-C6-N7 10°; C6-N7-O8-H15 -5°; N5-C9-N10-H16 60°; hydrogen bond O8-H···N4 1.79 Å,0.052
3,N4-N5-C6-N7 -37°; C6-N7-O8-H15 -179°; N5-C9-N10-H16 175°,0.208